**Proton affinities, calculated (gas phase, 298.15 K, from a machine-learned potential, ±0.5 kcal/mol)**

**O=[N+]([O-])C1CCCCN1**

| ion formed | atom | proton affinity (kcal/mol) |
| --- | --- | --- |
| O=[N+]([O-])C1CCCC[NH2+]1 | N | 210.1 |

**OC1CCCC(Cc2ccccc2)N1**

| ion formed | atom | proton affinity (kcal/mol) |
| --- | --- | --- |
| OC1CCCC(Cc2ccccc2)[NH2+]1 | N | 230.6 |

**OC1CCCC(Cl)N1**

| ion formed | atom | proton affinity (kcal/mol) |
| --- | --- | --- |
| OC1CCCC(Cl)[NH2+]1 | N | 213.1 |

**OC1CCCC(F)N1**

| ion formed | atom | proton affinity (kcal/mol) |
| --- | --- | --- |
| OC1CCCC(F)[NH2+]1 | N | 212.1 |